Reaction energies (computed, isolated molecules, 298.15 K, ±3 kJ/mol)

reaction: type, ΔH (kJ/mol)
CC(C)O (2-propanol) + CCCC (butane) ⇌ CCCCC(C)O + C (methane): reverse of the exchange of groups with methane, -10.7
CCCCC (pentane) + CCO (ethanol) ⇌ CCCCC(C)O + C (methane): reverse of the exchange of groups with methane, -27.8
C=CCCCC + O (water) ⇌ CCCCC(C)O: reverse of the loss of water, -51.5
CCCCC(C)=O + [H][H] (hydrogen) ⇌ CCCCC(C)O: reverse of the loss of hydrogen from the alcohol, -54.7
CC(=O)C(Cl)C=NCN(C)C + Cl (hydrogen chloride) ⇌ CC(=O)CC=NCN(C)C + ClCl (chlorine): reverse of the chlorination of a saturated carbon, 113.1
CC(CC=NCN(C)C)=NO + O (water) ⇌ CC(=O)CC=NCN(C)C + NO (hydroxylamine): reverse of the oxime formation, 47.0
CC=O (acetaldehyde) + CCC=NCN(C)C ⇌ CC(=O)CC=NCN(C)C + C (methane): reverse of the exchange of groups with methane, -35.0
CN(C)CN=CCC(=O)CCl + Cl (hydrogen chloride) ⇌ CC(=O)CC=NCN(C)C + ClCl (chlorine): reverse of the chlorination of a saturated carbon, 110.2
N#CC(O)C1CC1 ⇌ N#CC(=O)C1CC1 + [H][H] (hydrogen): reverse of the hydrogenation of the C=O bond, 70.1
C#N (hydrogen cyanide) + CC(=O)C1CC1 (acetylcyclopropane) ⇌ N#CC(=O)C1CC1 + C (methane): reverse of the exchange of groups with methane, 2.1
N#CC(=O)C1CC1Cl + Cl (hydrogen chloride) ⇌ N#CC(=O)C1CC1 + ClCl (chlorine): reverse of the chlorination of a saturated carbon, 108.6
N#CC(O)(O)C1CC1 ⇌ N#CC(=O)C1CC1 + O (water): reverse of the hydration of the carbonyl group, 16.8
CC (ethane) + NC(=O)N1CCC(OC=O)C1 ⇌ CC(=O)OC1CCN(C(N)=O)C1 + C (methane): reverse of the exchange of groups with methane, -42.4
CC(=O)OC1CC(Cl)N(C(N)=O)C1 + Cl (hydrogen chloride) ⇌ CC(=O)OC1CCN(C(N)=O)C1 + ClCl (chlorine): reverse of the chlorination of a saturated carbon, 138.9
CC(=O)OC1CN(C(N)=O)CC1Cl + Cl (hydrogen chloride) ⇌ CC(=O)OC1CCN(C(N)=O)C1 + ClCl (chlorine): reverse of the chlorination of a saturated carbon, 119.0
CC(=O)O (acetic acid) + NC(=O)N1CCC(O)C1 ⇌ CC(=O)OC1CCN(C(N)=O)C1 + O (water): reverse of the hydrolysis of the C(=O)-O bond, -14.8
CN=C(COC)c1cccc(C(C)(C)C)c1 + O (water) ⇌ COCC(=O)c1cccc(C(C)(C)C)c1 + CN (methylamine): reverse of the imine formation with methylamine, -2.1
COCC(O)(C#N)c1cccc(C(C)(C)C)c1 ⇌ COCC(=O)c1cccc(C(C)(C)C)c1 + C#N (hydrogen cyanide): reverse of the addition of hydrogen cyanide to the carbonyl group, 48.4
COCC(=O)c1ccc([N+](=O)[O-])c(C(C)(C)C)c1 + O (water) ⇌ COCC(=O)c1cccc(C(C)(C)C)c1 + O[N+](=O)[O-] (nitric acid): reverse of the nitration of the aromatic ring with nitric acid, 96.2
COCC(O)(O)c1cccc(C(C)(C)C)c1 ⇌ COCC(=O)c1cccc(C(C)(C)C)c1 + O (water): reverse of the hydration of the carbonyl group, 27.0
COC=O (methyl formate) + Cc1cscc1C(F)(F)F ⇌ COC(=O)c1cscc1C(F)(F)F + C (methane): reverse of the exchange of groups with methane, -23.8
CO (methanol) + O=C(O)c1cscc1C(F)(F)F ⇌ COC(=O)c1cscc1C(F)(F)F + O (water): reverse of the hydrolysis of the C(=O)-O bond, -22.0
COC(=O)c1c(C(F)(F)F)csc1[N+](=O)[O-] + O (water) ⇌ COC(=O)c1cscc1C(F)(F)F + O[N+](=O)[O-] (nitric acid): reverse of the nitration of the aromatic ring with nitric acid, 81.8
COC(=O)c1c(C(F)(F)F)csc1Cl + Cl (hydrogen chloride) ⇌ COC(=O)c1cscc1C(F)(F)F + ClCl (chlorine): reverse of the chlorination of the aromatic ring, 92.2
C#CC (propyne) + CC1(C)OCCO1 ⇌ CC#CC1(C)OCCO1 + C (methane): reverse of the exchange of groups with methane, -6.0
CC1(C#CCCl)OCCO1 + Cl (hydrogen chloride) ⇌ CC#CC1(C)OCCO1 + ClCl (chlorine): reverse of the chlorination of a saturated carbon, 100.4
CC=CC1(C)OCCO1 ⇌ CC#CC1(C)OCCO1 + [H][H] (hydrogen): reverse of the hydrogenation of the C#C bond to C=C, 174.8
CC#CC1(CCl)OCCO1 + Cl (hydrogen chloride) ⇌ CC#CC1(C)OCCO1 + ClCl (chlorine): reverse of the chlorination of a saturated carbon, 107.6